Electron affinities of radicals, computed (gas phase, 298.15 K, machine-learned potential, ±0.5 kcal/mol)

| radical | anion | electron affinity (kcal/mol) |
| --- | --- | --- |
| [O]C(=O)CC1CSCS1 | O=C([O-])CC1CSCS1 | 87.2 |
| O=C(O)[CH]C1CSCS1 | O=C(O)[CH-]C1CSCS1 | 51.5 |